## Geometry, computed (gas phase, Å, at the energy minimum)

### C=C[C@@H](O)N/C=C/C(=O)OC, C7H11NO3

Rotational constants (GHz): 3.189, 0.410, 0.385

22
C=C[C@@H](O)N/C=C/C(=O)OC C7H11NO3
C 1.40 2.04 3.32
C 1.26 2.48 2.07
C 0.78 1.64 0.92
O 1.44 2.14 -0.23
N 1.03 0.25 1.15
C 0.50 -0.71 0.32
C -0.45 -0.54 -0.61
C -0.91 -1.71 -1.35
O -0.51 -2.85 -1.21
O -1.85 -1.38 -2.25
C -2.35 -2.48 -3.02
H 1.16 1.02 3.59
H 1.74 2.70 4.10
H 1.48 3.50 1.81
H -0.30 1.76 0.80
H 1.13 1.63 -0.99
H 1.91 0.03 1.58
H 0.90 -1.70 0.47
H -0.91 0.41 -0.84
H -2.81 -3.22 -2.36
H -1.54 -2.95 -3.57
H -3.09 -2.06 -3.69

### C=C[C@@H](O)N/C=C\C1CC1, C8H13NO

Rotational constants (GHz): 2.647, 0.662, 0.609

23
C=C[C@@H](O)N/C=C\C1CC1 C8H13NO
C -2.29 2.68 -1.22
C -1.58 1.71 -1.79
C -0.17 1.37 -1.42
O 0.24 2.23 -0.36
N -0.08 -0.03 -1.09
C 1.20 -0.54 -0.91
C 1.54 -1.48 -0.01
C 0.59 -2.07 0.96
C -0.13 -1.18 1.94
C 0.96 -2.09 2.42
H -3.31 2.87 -1.53
H -1.87 3.30 -0.45
H -2.00 1.09 -2.57
H 0.48 1.53 -2.28
H 1.13 1.99 -0.12
H -0.72 -0.29 -0.35
H 1.93 -0.15 -1.60
H 2.55 -1.86 -0.04
H 0.03 -2.93 0.62
H -1.15 -1.42 2.20
H 0.09 -0.12 1.90
H 1.90 -1.64 2.69
H 0.67 -2.95 3.01

### C=C[C@@H](O)N/C=C/Cc1ccccc1, C12H15NO

Rotational constants (GHz): 1.763, 0.245, 0.239

29
C=C[C@@H](O)N/C=C/Cc1ccccc1 C12H15NO
C -5.28 0.85 -0.14
C -4.20 0.09 -0.32
C -2.81 0.51 0.04
O -2.85 1.82 0.58
N -2.25 -0.46 0.95
C -0.92 -0.32 1.35
C 0.02 0.43 0.76
C 1.45 0.41 1.21
C 2.39 -0.13 0.15
C 3.33 0.69 -0.46
C 4.18 0.19 -1.45
C 4.10 -1.14 -1.82
C 3.16 -1.97 -1.21
C 2.31 -1.47 -0.24
H -5.20 1.83 0.29
H -6.26 0.49 -0.42
H -4.28 -0.90 -0.76
H -2.18 0.50 -0.85
H -1.96 2.02 0.90
H -2.88 -0.68 1.71
H -0.66 -0.93 2.20
H -0.21 1.03 -0.11
H 1.78 1.42 1.48
H 1.54 -0.20 2.11
H 3.40 1.73 -0.17
H 4.90 0.84 -1.92
H 4.75 -1.54 -2.58
H 3.09 -3.01 -1.50
H 1.57 -2.11 0.22

### C=C[C@@H](O)N/C=C\Cc1ccccc1, C12H15NO

Rotational constants (GHz): 1.486, 0.285, 0.264

29
C=C[C@@H](O)N/C=C\Cc1ccccc1 C12H15NO
C 0.72 0.80 -4.59
C 1.40 0.45 -3.50
C 1.59 1.34 -2.30
O 0.95 2.57 -2.55
N 1.10 0.66 -1.13
C 1.40 1.26 0.10
C 0.58 1.37 1.15
C -0.85 0.91 1.19
C -1.05 -0.47 1.77
C -0.20 -1.52 1.42
C -0.41 -2.80 1.93
C -1.47 -3.04 2.79
C -2.32 -2.00 3.15
C -2.10 -0.73 2.64
H 0.27 1.78 -4.67
H 0.61 0.11 -5.41
H 1.86 -0.52 -3.41
H 2.66 1.50 -2.14
H 1.03 3.10 -1.75
H 0.13 0.39 -1.23
H 2.42 1.61 0.17
H 1.00 1.77 2.07
H -1.44 1.62 1.77
H -1.27 0.93 0.18
H 0.64 -1.34 0.76
H 0.26 -3.61 1.65
H -1.63 -4.04 3.19
H -3.14 -2.18 3.83
H -2.76 0.08 2.92